# Bond dissociation enthalpies of CC(=O)OC=COCS, computed (gas phase, 298.15 K, ±2 kJ/mol)

| bond | radicals formed | bond dissociation enthalpy (kJ/mol) |
| --- | --- | --- |
| C-O | CC(=O)OC=C[O] + [CH2]S | 219 |
| C-O | C[C]=O (acetyl radical) + [O]C=COCS | 281 |
| C-S | [CH2]OC=COC(C)=O + [SH] (sulfanyl radical) | 303 |
| S-H | CC(=O)OC=COC[S] + [H] (hydrogen atom) | 365 |
| C-H | CC(=O)OC=CO[CH]S + [H] (hydrogen atom) | 395 |
| C-C | [CH3] (methyl radical) + O=[C]OC=COCS | 401 |
| C-O | CC([O])=O + [CH]=COCS | 407 |
| C-H | [CH2]C(=O)OC=COCS + [H] (hydrogen atom) | 411 |
| C-O | [CH]=COC(C)=O + [O]CS | 411 |
| C-H | CC(=O)OC=[C]OCS + [H] (hydrogen atom) | 461 |
| C-H | CC(=O)O[C]=COCS + [H] (hydrogen atom) | 469 |